**Computed conformers (gas phase, atoms numbered as in the SMILES, hydrogens last, ±0.004 eV)**

**CCc1cccc(/N=C\[C@H]2CC[C@H]3NCNC[C@H]3C2)c1**

conformer	shape	energy above the lowest (eV)
1	C1-C2-C3-C4 -95°; C6-C7-N8-C9 109°; N8-C9-C10-C11 161°; C9 on C10 axial; N14 on C13 equatorial; C17 on C18 axial; C12 on C13 axial; C19 on C18 equatorial	0.000
2	C1-C2-C3-C4 -88°; C6-C7-N8-C9 -80°; N8-C9-C10-C11 158°; C9 on C10 axial; N14 on C13 equatorial; C17 on C18 axial; C12 on C13 axial; C19 on C18 equatorial	0.002
3	C1-C2-C3-C4 -91°; C6-C7-N8-C9 103°; N8-C9-C10-C11 158°; C9 on C10 axial; N14 on C13 equatorial; C17 on C18 axial; C12 on C13 axial; C19 on C18 equatorial	0.002
4	C1-C2-C3-C4 -87°; C6-C7-N8-C9 -84°; N8-C9-C10-C11 155°; C9 on C10 axial; N14 on C13 equatorial; C17 on C18 axial; C12 on C13 axial; C19 on C18 equatorial	0.004
5	C1-C2-C3-C4 11°; C6-C7-N8-C9 110°; N8-C9-C10-C11 162°; C9 on C10 axial; N14 on C13 equatorial; C17 on C18 axial; C12 on C13 axial; C19 on C18 equatorial	0.041

**CCc1cccc(/N=C\[C@H]2CC[C@H]3NCNC[C@@H]3C2)c1**

conformer	shape	energy above the lowest (eV)
1	C1-C2-C3-C4 -103°; C6-C7-N8-C9 -75°; N8-C9-C10-C11 -157°; C9 on C10 axial; N14 on C13 equatorial; C17 on C18 equatorial; C12 on C13 equatorial; C19 on C18 equatorial	0.000
2	C1-C2-C3-C4 99°; C6-C7-N8-C9 -113°; N8-C9-C10-C11 129°	0.141
3	C1-C2-C3-C4 -88°; C6-C7-N8-C9 -105°; N8-C9-C10-C11 127°	0.156
4	C1-C2-C3-C4 -91°; C6-C7-N8-C9 -101°; N8-C9-C10-C11 130°	0.157
5	C1-C2-C3-C4 93°; C6-C7-N8-C9 97°; N8-C9-C10-C11 117°	0.164

**CCc1cccc(NC(=O)C/C=N/OB(O)O)c1**

conformer	shape	energy above the lowest (eV)
1	C1-C2-C3-C4 83°; C6-C7-N8-C9 -3°; C7-N8-C9-O10 2°; N8-C9-C11-C12 -47°; C9-C11-C12-N13 102°; hydrogen bond O17-H···N13 2.18 Å	0.000
2	C1-C2-C3-C4 92°; C6-C7-N8-C9 -179°; C7-N8-C9-O10 0°; N8-C9-C11-C12 -128°; C9-C11-C12-N13 129°; hydrogen bond O17-H···N13 2.15 Å	0.025
3	C1-C2-C3-C4 -91°; C6-C7-N8-C9 -51°; C7-N8-C9-O10 174°; N8-C9-C11-C12 115°; C9-C11-C12-N13 -127°; hydrogen bond O17-H···N13 2.14 Å	0.106
4	C1-C2-C3-C4 88°; C6-C7-N8-C9 57°; C7-N8-C9-O10 -180°; N8-C9-C11-C12 -103°; C9-C11-C12-N13 9°; hydrogen bond O16-H···N13 2.16 Å	0.154